**Bond dissociation enthalpies, computed (gas phase, 298.15 K, some bonds left out, ±0.5 kcal/mol)**

CC(=O)NCOC(=O)C(N)C=O

bond	radicals formed	bond dissociation enthalpy (kcal/mol)
C-C	CC(=O)NCOC(=O)[CH]N + formyl radical ([CH]=O)	62.6
C-C	CC(=O)NCO[C]=O + N[CH]C=O	67.8
C-H	CC(=O)NCOC(=O)[C](N)C=O + hydrogen atom ([H])	68.7
C-N	CC(=O)NCOC(=O)[CH]C=O + amino radical ([NH2])	78.3
C-C	methyl radical ([CH3]) + NC(C=O)C(=O)OCN[C]=O	89.9
C-H	CC(=O)NCOC(=O)C(N)[C]=O + hydrogen atom ([H])	90.9
C-H	[CH2]C(=O)NCOC(=O)C(N)C=O + hydrogen atom ([H])	98.4
C-N	acetyl radical (C[C]=O) + [NH]COC(=O)C(N)C=O	98.9
C-H	CC(=O)N[CH]OC(=O)C(N)C=O + hydrogen atom ([H])	99.2
C-N	CC([NH])=O + [CH2]OC(=O)C(N)C=O	99.8
C-O	CC(=O)NC[O] + NC([C]=O)C=O	101.5
N-H	CC(=O)NCOC(=O)C([NH])C=O + hydrogen atom ([H])	104.6
N-H	CC(=O)[N]COC(=O)C(N)C=O + hydrogen atom ([H])	112.5

CC(=O)CC(C)CN

bond	radicals formed	bond dissociation enthalpy (kcal/mol)
C-C	C[CH]CC(C)=O + [CH2]N	82.5
C-C	[CH2]C(C)=O + C[CH]CN	84.7
C-C	methyl radical ([CH3]) + CC(CN)C[C]=O	85.0
C-C	acetyl radical (C[C]=O) + [CH2]C(C)CN	85.4
C-N	[CH2]C(C)CC(C)=O + amino radical ([NH2])	87.3
C-C	CC(=O)C[CH]CN + methyl radical ([CH3])	90.2
C-H	CC(=O)CC(C)[CH]N + hydrogen atom ([H])	92.2
C-H	CC(=O)[CH]C(C)CN + hydrogen atom ([H])	93.3
C-H	[CH2]C(=O)CC(C)CN + hydrogen atom ([H])	97.0
C-H	C[C](CN)CC(C)=O + hydrogen atom ([H])	98.0
N-H	CC(=O)CC(C)C[NH] + hydrogen atom ([H])	99.8
C-H	[CH2]C(CN)CC(C)=O + hydrogen atom ([H])	101.6

C#CCC(=O)SC

bond	radicals formed	bond dissociation enthalpy (kcal/mol)
C-C	C#C[CH2] + CS[C]=O	70.0
C-S	C#CC[C]=O + C[S]	75.8
C-S	C#CCC(=O)[S] + methyl radical ([CH3])	76.9
C-H	C#C[CH]C(=O)SC + hydrogen atom ([H])	84.8
C-H	C#CCC(=O)S[CH2] + hydrogen atom ([H])	97.0
C-C	[C]#C + [CH2]C(=O)SC	118.2
C-H	[C]#CCC(=O)SC + hydrogen atom ([H])	133.7

CCc1cc(Cl)n[nH]1

bond	radicals formed	bond dissociation enthalpy (kcal/mol)
C-C	methyl radical ([CH3]) + [CH2]c1cc(Cl)n[nH]1	77.7
C-H	C[CH]c1cc(Cl)n[nH]1 + hydrogen atom ([H])	87.5
C-Cl	CCc1c[c]n[nH]1 + chlorine atom ([Cl])	99.8
C-H	[CH2]Cc1cc(Cl)n[nH]1 + hydrogen atom ([H])	101.4
N-H	CCC1=CC(Cl)=N[N]1 + hydrogen atom ([H])	102.2
C-C	ethyl radical ([CH2]C) + Clc1c[c][nH]n1	110.2
C-H	CCc1[c]c(Cl)n[nH]1 + hydrogen atom ([H])	121.8

C=Cc1csc(C(C)C)n1

bond	radicals formed	bond dissociation enthalpy (kcal/mol)
C-C	C=Cc1csc([CH]C)n1 + methyl radical ([CH3])	75.4
C-H	C=Cc1csc([C](C)C)n1 + hydrogen atom ([H])	83.2
C-H	[CH2]C(C)c1nc(C=C)cs1 + hydrogen atom ([H])	101.9
C-C	C=Cc1cs[c]n1 + isopropyl radical (C[CH]C)	102.5
C-H	C=[C]c1csc(C(C)C)n1 + hydrogen atom ([H])	110.3
C-H	[CH]=Cc1csc(C(C)C)n1 + hydrogen atom ([H])	112.5
C-H	C=Cc1[c]sc(C(C)C)n1 + hydrogen atom ([H])	118.4
C-C	vinyl radical ([CH]=C) + CC(C)c1n[c]cs1	119.6

CC(=O)Cc1cc(C(C)=O)no1

bond	radicals formed	bond dissociation enthalpy (kcal/mol)
C-C	acetyl radical (C[C]=O) + [CH2]c1cc(C(C)=O)no1	70.0
C-H	CC(=O)[CH]c1cc(C(C)=O)no1 + hydrogen atom ([H])	84.9
C-C	methyl radical ([CH3]) + CC(=O)c1cc(C[C]=O)on1	85.8
C-C	CC(=O)Cc1cc([C]=O)no1 + methyl radical ([CH3])	89.1
C-H	[CH2]C(=O)c1cc(CC(C)=O)on1 + hydrogen atom ([H])	95.8
C-H	[CH2]C(=O)Cc1cc(C(C)=O)no1 + hydrogen atom ([H])	96.1
C-C	CC(=O)Cc1c[c]no1 + acetyl radical (C[C]=O)	101.8
C-C	[CH2]C(C)=O + CC(=O)c1c[c]on1	105.3
C-H	CC(=O)Cc1[c]c(C(C)=O)no1 + hydrogen atom ([H])	122.9

N#CN1CCC(Cc2ccccc2)C1

bond	radicals formed	bond dissociation enthalpy (kcal/mol)
C-C	N#CN1C[CH]CC1 + benzyl radical ([CH2]c1ccccc1)	76.3
C-H	N#CN1CCC([CH]c2ccccc2)C1 + hydrogen atom ([H])	89.7
C-H	N#CN1[CH]C(Cc2ccccc2)CC1 + hydrogen atom ([H])	92.2
C-H	N#CN1[CH]CC(Cc2ccccc2)C1 + hydrogen atom ([H])	92.9
C-H	N#CN1CC[C](Cc2ccccc2)C1 + hydrogen atom ([H])	96.8
C-H	N#CN1C[CH]C(Cc2ccccc2)C1 + hydrogen atom ([H])	98.5
C-C	[CH2]C1CCN(C#N)C1 + phenyl radical ([c]1ccccc1)	103.3
C-N	[C]#N + c1ccc(CC2CC[N]C2)cc1	108.6
C-H	N#CN1CCC(Cc2[c]cccc2)C1 + hydrogen atom ([H])	112.4
C-H	N#CN1CCC(Cc2c[c]ccc2)C1 + hydrogen atom ([H])	112.6
C-H	N#CN1CCC(Cc2cc[c]cc2)C1 + hydrogen atom ([H])	113.0

[N-]=[N+]=NCCCCCO

bond	radicals formed	bond dissociation enthalpy (kcal/mol)
C-N	[N]=[N+]=[N-] + [CH2]CCCCO	72.8
C-C	[CH2]N=[N+]=[N-] + [CH2]CCCO	81.8
C-C	[CH2]CCCN=[N+]=[N-] + [CH2]O	86.5
C-C	[CH2]CCN=[N+]=[N-] + [CH2]CO	89.8
C-C	[CH2]CN=[N+]=[N-] + [CH2]CCO	90.4
C-H	[N-]=[N+]=N[CH]CCCCO + hydrogen atom ([H])	91.2
C-O	[CH2]CCCCN=[N+]=[N-] + hydroxyl radical ([OH])	94.3
C-H	[N-]=[N+]=NCCCC[CH]O + hydrogen atom ([H])	95.2
C-H	[N-]=[N+]=NCCC[CH]CO + hydrogen atom ([H])	98.0
C-H	[N-]=[N+]=NCC[CH]CCO + hydrogen atom ([H])	98.4
C-H	[N-]=[N+]=NC[CH]CCCO + hydrogen atom ([H])	99.4
O-H	[N-]=[N+]=NCCCCC[O] + hydrogen atom ([H])	105.1